## Geometry and vibrations (computed, gas phase, Å, at the energy minimum)

### C#C[C@@]12C[C@]1(O)[C@@H](C(C)=O)CCC[C@@H]2C, C13H18O2

Vibrational wavenumbers, cm⁻¹: 56, 86, 92, 131, 140, 144, 180, 205, 220, 249, 266, 275, 288, 324, 338, 368, 393, 408, 426, 468, 486, 533, 550, 577, 592, 614, 623, 669, 729, 767, 812, 837, 879, 893, 907, 932, 946, 955, 974, 1010, 1031, 1046, 1053, 1058, 1073, 1124, 1142, 1170, 1183, 1218, 1220, 1245, 1262, 1294, 1303, 1318, 1345, 1358, 1387, 1390, 1394, 1398, 1405, 1418, 1433, 1475, 1483, 1488, 1488, 1495, 1502, 1507, 1517, 1778, 2159, 3017, 3022, 3033, 3033, 3044, 3046, 3048, 3062, 3070, 3105, 3114, 3123, 3129, 3139, 3162, 3238, 3458, 3753
Zero-point energy: 742 kJ/mol
Entropy at 298.15 K (vibrations below 60 cm^-1 counted as 60): 505.4 J/(mol K)
Rotational constants (GHz): 0.844, 0.534, 0.438

33
C13H18O2
H -0.92 -2.09 0.78
H 0.15 0.25 -3.51
H -2.55 -1.53 1.13
C 0.58 -0.74 -3.35
H 2.20 0.77 0.32
O 0.37 1.70 -1.46
H 1.22 -1.81 1.66
H 0.60 1.10 2.37
H 0.39 -1.48 -0.61
C -1.60 0.26 -0.98
C 1.93 -0.29 0.31
C 1.48 -0.74 1.69
O 2.72 -0.77 -2.32
H -1.76 0.41 2.31
H 2.33 -0.67 2.37
C -1.04 -0.06 1.63
H 1.13 -1.05 -4.23
C -1.52 -1.50 1.47
H 2.84 -0.83 0.03
H 0.21 -0.30 3.35
C -1.09 0.78 0.36
C 0.90 -0.52 -0.79
H -1.67 4.39 1.00
C -0.15 0.57 -0.82
H -1.48 -2.00 2.44
H 0.08 2.49 -0.99
H -2.19 0.95 -1.58
C -1.35 2.18 0.62
C 0.33 0.04 2.32
C -1.50 3.36 0.81
H -1.91 -0.78 -1.02
C 1.53 -0.67 -2.17
H -0.24 -1.43 -3.14

### CN[C@@H]1CO[C@@]2(F)[C@@H](C(=O)Cc3nnc(N)[nH]3)C[C@@H]2[C@H]1O, C12H18FN5O3

Vibrational wavenumbers, cm⁻¹: 15, 42, 50, 70, 77, 88, 92, 128, 172, 187, 209, 220, 236, 241, 249, 282, 288, 322, 337, 364, 372, 402, 427, 446, 455, 486, 492, 520, 544, 571, 584, 625, 657, 684, 713, 725, 728, 773, 782, 804, 814, 830, 882, 904, 933, 959, 986, 997, 1029, 1032, 1044, 1062, 1068, 1083, 1096, 1118, 1130, 1157, 1158, 1158, 1165, 1175, 1197, 1204, 1209, 1222, 1243, 1265, 1274, 1275, 1295, 1311, 1322, 1340, 1348, 1358, 1380, 1400, 1417, 1437, 1454, 1463, 1473, 1485, 1498, 1505, 1509, 1520, 1530, 1586, 1617, 1667, 1767, 2999, 3006, 3042, 3054, 3061, 3073, 3087, 3105, 3112, 3115, 3132, 3137, 3179, 3513, 3542, 3547, 3639, 3766
Zero-point energy: 837 kJ/mol
Entropy at 298.15 K (vibrations below 60 cm^-1 counted as 60): 597.5 J/(mol K)
Rotational constants (GHz): 0.533, 0.205, 0.171

39
C12H18FN5O3
H -3.40 0.84 2.92
C 2.76 -2.08 -0.20
C 3.84 1.19 0.85
C 0.08 0.04 -0.70
H -2.25 1.18 -1.50
C 1.50 -2.03 -1.06
C 1.07 -0.70 -1.63
C -4.12 0.61 2.12
O -3.45 -0.49 -1.72
O 0.06 -0.02 0.67
H -3.46 1.86 0.65
N 4.86 0.84 0.12
C -1.18 0.60 1.12
H -0.21 -1.71 -3.17
N 2.91 0.20 0.88
N 3.65 2.41 1.46
C 3.43 -0.79 0.09
H -1.17 -1.61 -0.98
H -4.22 -0.12 -1.27
H 3.48 -2.71 -0.73
H 1.94 -0.10 -1.91
H -1.24 0.38 2.18
H -4.38 -0.44 2.20
H -0.12 0.07 -3.31
H -5.02 1.19 2.29
O 0.88 -3.05 -1.27
C -2.45 0.12 0.39
H -2.63 -0.92 0.66
F 0.16 1.39 -1.05
N 4.59 -0.43 -0.38
C -1.07 -0.62 -1.41
H 2.49 -2.61 0.72
C -2.33 0.14 -1.15
N -3.63 0.87 0.78
H 3.43 2.34 2.45
H -1.08 1.68 0.99
C -0.12 -0.78 -2.63
H 4.46 2.99 1.33
H 1.95 0.27 1.20

### CN[C@@H]1CO[C@@]2(F)[C@@H](C(=O)Cc3nnc(N)[nH]3)C[C@H]2[C@@H]1O, C12H18FN5O3

Vibrational wavenumbers, cm⁻¹: 12, 25, 40, 60, 84, 94, 116, 137, 150, 167, 201, 218, 244, 249, 253, 260, 284, 320, 326, 351, 372, 406, 420, 433, 456, 473, 516, 563, 584, 598, 631, 637, 660, 677, 701, 707, 729, 769, 799, 813, 843, 886, 892, 912, 930, 968, 1009, 1012, 1028, 1039, 1044, 1060, 1079, 1080, 1091, 1103, 1105, 1131, 1147, 1157, 1160, 1163, 1189, 1193, 1213, 1229, 1233, 1244, 1264, 1274, 1286, 1307, 1333, 1341, 1354, 1373, 1386, 1405, 1423, 1441, 1454, 1455, 1466, 1499, 1500, 1509, 1517, 1517, 1529, 1588, 1608, 1666, 1762, 2960, 2973, 2993, 3015, 3065, 3084, 3089, 3098, 3104, 3114, 3137, 3149, 3156, 3500, 3540, 3632, 3636, 3722
Zero-point energy: 837 kJ/mol
Entropy at 298.15 K (vibrations below 60 cm^-1 counted as 60): 598.0 J/(mol K)
Rotational constants (GHz): 0.560, 0.161, 0.145

39
C12H18FN5O3
H -1.75 1.57 1.75
C 0.31 1.18 2.29
O 1.21 -1.78 -1.31
C -0.56 -0.90 -3.37
C -1.24 -0.86 0.97
H 1.37 -1.46 1.22
C -0.51 -2.05 0.31
C -1.03 -1.61 -2.15
N 1.79 0.03 -5.78
N 0.49 2.32 3.18
H -1.03 1.26 4.22
C 0.67 -0.22 -5.01
N -1.31 -0.15 -4.13
H 1.50 -1.34 -3.38
H 0.78 -0.33 3.75
H -1.38 -2.61 -2.41
C 0.02 -1.80 -1.08
H 0.77 -2.98 1.92
H 0.03 3.98 1.98
H 1.20 2.08 3.85
N -0.52 0.28 -5.19
O -1.16 0.33 4.00
C -0.54 -1.19 2.30
C -0.78 1.43 1.26
H 1.19 4.28 3.25
H 2.25 -0.80 -6.11
H -0.57 2.28 0.63
C 0.48 -2.02 1.49
H 1.69 3.41 1.79
C 0.88 3.56 2.51
C -0.08 -0.02 3.15
N 0.71 -0.99 -3.89
H 1.54 0.62 -6.56
O -0.83 0.31 0.37
H -1.19 -1.83 2.90
H -1.89 -1.07 -1.75
F -2.61 -0.93 0.97
H -1.16 -2.92 0.32
H 1.23 0.94 1.73

### O=CN(CCO)CCF, C5H10FNO2

Vibrational wavenumbers, cm⁻¹: 62, 81, 128, 147, 201, 226, 276, 320, 363, 403, 430, 509, 534, 651, 817, 874, 886, 941, 1021, 1028, 1068, 1082, 1108, 1129, 1215, 1234, 1285, 1286, 1337, 1392, 1403, 1413, 1417, 1424, 1432, 1457, 1482, 1490, 1508, 1520, 1738, 3011, 3023, 3041, 3052, 3084, 3094, 3108, 3114, 3160, 3827
Zero-point energy: 418 kJ/mol
Entropy at 298.15 K (vibrations below 60 cm^-1 counted as 60): 403.7 J/(mol K)
Rotational constants (GHz): 1.880, 1.415, 1.037

19
C5H10FNO2
H 0.53 1.67 0.61
O -0.57 0.28 -2.71
H 1.66 -1.57 -0.42
F -1.80 0.55 1.07
C -1.50 1.41 0.00
C 1.33 -0.71 0.16
C 0.66 -1.20 1.43
H 0.37 -0.35 2.06
H -1.19 -1.46 0.98
H 1.38 -1.79 1.99
O -0.44 -2.03 1.16
H -1.82 2.41 0.29
H 0.53 -1.34 -2.18
H 2.21 -0.11 0.41
C 0.12 -0.36 -1.94
H -2.07 1.06 -0.86
H 0.18 2.10 -1.07
C -0.02 1.37 -0.28
N 0.45 0.07 -0.70